Deprotonation enthalpy by substituent, computed (isolated molecules, 298.15 K, machine-learned potential, ±1.8 kJ/mol):

substituent	molecule	product	deprotonation enthalpy (kJ/mol)
formyl	N#CCNCC=O	N#CCN[CH-]C=O	1466.2
acetyl	CC(=O)CNCC#N	CC(=O)[CH-]NCC#N	1478.8
carboxy	N#CCNCC(=O)O	N#CCN[CH-]C(=O)O	1488.3
methylsulfonyl	CS(=O)(=O)CNCC#N	CS(=O)(=O)[CH-]NCC#N	1495.9
methoxycarbonyl	COC(=O)CNCC#N	COC(=O)[CH-]NCC#N	1502.1